**Calculated bond strengths (gas phase, 298.15 K, some bonds left out, ±0.5 kcal/mol)**

C#CCOc1cccc(Cl)c1:

| bond | radicals formed | bond dissociation enthalpy (kcal/mol) |
| --- | --- | --- |
| C-C | [C]#C + [CH2]Oc1cccc(Cl)c1 | 120.0 |
| C-O | C#C[CH2] + [O]c1cccc(Cl)c1 | 53.5 |
| C-O | C#CC[O] + Clc1c[c]ccc1 | 102.2 |
| C-Cl | C#CCOc1c[c]ccc1 + [Cl] (chlorine atom) | 96.8 |
| C-H | [C]#CCOc1cccc(Cl)c1 + [H] (hydrogen atom) | 133.6 |
| C-H | C#C[CH]Oc1cccc(Cl)c1 + [H] (hydrogen atom) | 86.8 |
| C-H | C#CCOc1[c]ccc(Cl)c1 + [H] (hydrogen atom) | 113.5 |
| C-H | C#CCOc1c[c]cc(Cl)c1 + [H] (hydrogen atom) | 112.9 |
| C-H | C#CCOc1cc[c]c(Cl)c1 + [H] (hydrogen atom) | 115.4 |
| C-H | C#CCOc1[c]c(Cl)ccc1 + [H] (hydrogen atom) | 114.5 |

FCC1C=N1:

| bond | radicals formed | bond dissociation enthalpy (kcal/mol) |
| --- | --- | --- |
| C-C | [CH2]F + [CH]1C=N1 | 95.0 |
| C-H | FC[C]1C=N1 + [H] (hydrogen atom) | 103.3 |
| C-H | FCC1[C]=N1 + [H] (hydrogen atom) | 100.6 |

CSCC(=O)NCC1CO1:

| bond | radicals formed | bond dissociation enthalpy (kcal/mol) |
| --- | --- | --- |
| C-S | [CH3] (methyl radical) + O=C(C[S])NCC1CO1 | 74.8 |
| C-S | C[S] + [CH2]C(=O)NCC1CO1 | 70.9 |
| C-C | [CH2]SC + O=[C]NCC1CO1 | 81.8 |
| C-N | CSC[C]=O + [NH]CC1CO1 | 99.6 |
| C-N | CSCC([NH])=O + [CH2]C1CO1 | 96.0 |
| C-C | [CH2]NC(=O)CSC + [CH]1CO1 | 90.3 |
| C-H | [CH2]SCC(=O)NCC1CO1 + [H] (hydrogen atom) | 95.6 |
| C-H | CS[CH]C(=O)NCC1CO1 + [H] (hydrogen atom) | 89.5 |
| N-H | CSCC(=O)[N]CC1CO1 + [H] (hydrogen atom) | 110.5 |
| C-H | CSCC(=O)N[CH]C1CO1 + [H] (hydrogen atom) | 90.7 |
| C-H | CSCC(=O)NC[C]1CO1 + [H] (hydrogen atom) | 103.8 |
| C-H | CSCC(=O)NCC1[CH]O1 + [H] (hydrogen atom) | 104.3 |